Conformers of NC[C@]12CO[C@H](C(F)F)C[C@H]1CCN2 (computed, isolated molecules, atoms numbered as in the SMILES, hydrogens last, from a machine-learned potential, ±0.4 kJ/mol):

conformer	shape	relative energy (kJ/mol)
1	H15-N1-C2-C3 -85°; N1-C2-C3-C4 -179°; O5-C6-C7-F8 -70°; C2 on C3 axial; N14 on C3 equatorial; C7 on C6 equatorial; C12 on C11 axial	0.00
2	H15-N1-C2-C3 84°; N1-C2-C3-C4 -66°; O5-C6-C7-F8 169°	6.68
3	H15-N1-C2-C3 -67°; N1-C2-C3-C4 175°; O5-C6-C7-F8 67°; C2 on C3 axial; N14 on C3 equatorial; C7 on C6 equatorial; C12 on C11 axial	9.47
4	H15-N1-C2-C3 83°; N1-C2-C3-C4 -66°; O5-C6-C7-F8 179°	10.51